## Enthalpies of homolysis of C=CCCC(=NC)OC, calculated (gas phase, 298.15 K, ±0.5 kcal/mol)

bond: radicals formed, enthalpy of homolysis (kcal/mol)
- C-C: vinyl radical ([CH]=C) + [CH2]CC(=NC)OC, 100.9
- C-C: allyl radical ([CH2]C=C) + [CH2]C(=NC)OC, 67.8
- C-C: [CH2]CC=C + CN=[C]OC, 93.5
- C-N: C=CCCC(=[N])OC + methyl radical ([CH3]), 78.4
- C-O: C=CCC[C]=NC + methoxy radical (C[O]), 94.8
- C-O: C=CCCC([O])=NC + methyl radical ([CH3]), 71.6
- C-H: [CH]=CCCC(=NC)OC + hydrogen atom ([H]), 111.1
- C-H: C=[C]CCC(=NC)OC + hydrogen atom ([H]), 107.8
- C-H: C=C[CH]CC(=NC)OC + hydrogen atom ([H]), 85.6
- C-H: C=CC[CH]C(=NC)OC + hydrogen atom ([H]), 92.5
- C-H: [CH2]N=C(CCC=C)OC + hydrogen atom ([H]), 89.2
- C-H: [CH2]OC(CCC=C)=NC + hydrogen atom ([H]), 98.8